# Vibrations (computed, isolated molecules, harmonic)

## O=C(Nc1ccc(Cl)cc1)NC1CCC1, C11H13ClN2O

Vibrational wavenumbers, cm⁻¹: 18, 22, 53, 68, 74, 139, 150, 220, 229, 281, 328, 354, 369, 400, 417, 428, 477, 492, 512, 627, 640, 700, 712, 763, 777, 788, 809, 820, 853, 872, 920, 930, 950, 954, 987, 997, 1030, 1041, 1068, 1122, 1132, 1148, 1186, 1197, 1199, 1222, 1253, 1254, 1259, 1271, 1286, 1296, 1319, 1335, 1384, 1429, 1482, 1492, 1515, 1528, 1541, 1565, 1638, 1651, 1769, 3050, 3057, 3079, 3115, 3128, 3132, 3145, 3169, 3209, 3213, 3257, 3611, 3637
Zero-point energy: 6.171 eV
Entropy at 298.15 K (vibrations below 60 cm^-1 counted as 60): 502.5 J/(mol K)
Rotational constants (GHz): 2.609, 0.164, 0.157

## O[C@@H](C1CCSCC1)[C@@H]1CN[C@@H]2SCC[C@@H]12, C12H21NOS2

Vibrational wavenumbers, cm⁻¹: 36, 42, 55, 102, 110, 118, 171, 207, 237, 251, 258, 270, 343, 346, 372, 395, 412, 424, 458, 468, 485, 578, 585, 635, 664, 683, 702, 718, 802, 820, 837, 849, 860, 919, 927, 936, 942, 966, 971, 1008, 1028, 1036, 1044, 1049, 1070, 1096, 1098, 1101, 1126, 1131, 1143, 1158, 1164, 1202, 1212, 1226, 1231, 1239, 1265, 1272, 1293, 1298, 1300, 1308, 1316, 1325, 1331, 1345, 1349, 1358, 1375, 1388, 1391, 1402, 1422, 1432, 1452, 1468, 1475, 1480, 1492, 1493, 1508, 1526, 2944, 2967, 2998, 3000, 3021, 3027, 3029, 3034, 3037, 3048, 3070, 3075, 3086, 3093, 3098, 3098, 3102, 3105, 3134, 3527, 3750
Zero-point energy: 8.842 eV
Entropy at 298.15 K (vibrations below 60 cm^-1 counted as 60): 522.3 J/(mol K)
Rotational constants (GHz): 0.852, 0.223, 0.199

## O[C@@H](C1CCSCC1)[C@H]1CN[C@@H]2SCC[C@@H]12, C12H21NOS2

Vibrational wavenumbers, cm⁻¹: 32, 46, 69, 98, 107, 139, 154, 196, 226, 236, 264, 273, 289, 334, 348, 354, 414, 417, 450, 469, 499, 575, 591, 630, 677, 684, 713, 719, 795, 803, 833, 842, 867, 902, 918, 920, 940, 957, 968, 993, 1006, 1019, 1045, 1052, 1067, 1086, 1095, 1105, 1109, 1132, 1148, 1158, 1174, 1186, 1197, 1221, 1231, 1249, 1266, 1274, 1284, 1297, 1306, 1311, 1322, 1332, 1336, 1344, 1353, 1362, 1368, 1386, 1388, 1408, 1416, 1422, 1452, 1468, 1475, 1480, 1493, 1494, 1506, 1510, 2968, 2993, 3023, 3028, 3031, 3032, 3035, 3037, 3057, 3069, 3072, 3073, 3084, 3092, 3104, 3106, 3108, 3110, 3133, 3482, 3815
Zero-point energy: 8.836 eV
Entropy at 298.15 K (vibrations below 60 cm^-1 counted as 60): 524.8 J/(mol K)
Rotational constants (GHz): 1.247, 0.180, 0.173

## C1=C[C@@H]2C=C(c3cccs3)[C@H](C1)C2, C12H12S

Vibrational wavenumbers, cm⁻¹: 34, 73, 124, 197, 238, 304, 316, 399, 427, 459, 480, 530, 582, 624, 640, 678, 705, 710, 758, 810, 823, 842, 845, 863, 872, 904, 912, 929, 937, 970, 976, 997, 1039, 1057, 1069, 1079, 1100, 1141, 1179, 1197, 1228, 1245, 1277, 1290, 1304, 1326, 1333, 1358, 1376, 1385, 1409, 1474, 1476, 1495, 1556, 1653, 1677, 3017, 3053, 3055, 3078, 3099, 3112, 3159, 3183, 3192, 3211, 3226, 3254
Zero-point energy: 5.599 eV
Entropy at 298.15 K (vibrations below 60 cm^-1 counted as 60): 419.1 J/(mol K)
Rotational constants (GHz): 1.725, 0.470, 0.428

## C[C@@H](N)[S@](C)=O, C3H9NOS

Vibrational wavenumbers, cm⁻¹: 94, 194, 213, 251, 267, 318, 330, 358, 454, 499, 594, 705, 870, 921, 940, 948, 1026, 1060, 1092, 1186, 1272, 1307, 1329, 1404, 1428, 1454, 1474, 1497, 1509, 1667, 3041, 3045, 3058, 3119, 3131, 3148, 3159, 3476, 3573
Zero-point energy: 3.435 eV
Entropy at 298.15 K (vibrations below 60 cm^-1 counted as 60): 356.2 J/(mol K)
Rotational constants (GHz): 3.986, 2.423, 2.012